**Calculated electron affinities of radicals (gas phase, 298.15 K, ±0.03 eV)**

| radical | anion | electron affinity (eV) |
| --- | --- | --- |
| CSC(Sc1noc(C#N)n1)N(C)[CH]C(=O)O | CSC(Sc1noc(C#N)n1)N(C)[CH-]C(=O)O | 1.950 |
| CSC1(C(C)(C)C)CCC(F)C(C(=O)[N]c2cccs2)C1 | CSC1(C(C)(C)C)CCC(F)C(C(=O)[N-]c2cccs2)C1 | 2.727 |
| CSC1(C([O])=O)CC1 | CSC1(C(=O)[O-])CC1 | 3.512 |